# Reaction thermochemistry (computed, isolated molecules, 298.15 K, ±0.6 kcal/mol)

| reaction | reaction enthalpy (kcal/mol) |
| --- | --- |
| CCNC(=O)CC(C)C + ClCl (chlorine) -> CCNC(=O)CC(C)(C)Cl + Cl (hydrogen chloride) | -32.8 |
| CCNC(=O)CC(C)C + ClCl (chlorine) -> CCNC(=O)C(Cl)C(C)C + Cl (hydrogen chloride) | -30.4 |